## Computed reaction enthalpies from bond strengths (isolated molecules, 298.15 K, bond dissociation enthalpies in kcal/mol, ±0.5 kcal/mol)

CC(=O)NC(C)CCl + O -> CC(=O)NO + CCCCl: ΔH 45.8 kcal/mol
  broken: N-C in CC(=O)NC(C)CCl 95.2, O-H in O 118.6
  formed: N-O in CC(=O)NO 70.3, C-H in CCCCl 97.7

CNC(O)Cc1cc2nn[nH]c2cn1 + Cl -> CNC(O)(Cl)Cc1cc2nn[nH]c2cn1 + [H][H]: ΔH 6.3 kcal/mol
  broken: C-H in CNC(O)Cc1cc2nn[nH]c2cn1 94.2, Cl-H in Cl 103.0
  formed: C-Cl in CNC(O)(Cl)Cc1cc2nn[nH]c2cn1 86.8, H-H in [H][H] 104.1

N#CCC(N)C[N+](=O)[O-] + Cl -> N#CC(Cl)C(N)C[N+](=O)[O-] + [H][H]: ΔH 20.1 kcal/mol
  broken: C-H in N#CCC(N)C[N+](=O)[O-] 94.6, Cl-H in Cl 103.0
  formed: C-Cl in N#CC(Cl)C(N)C[N+](=O)[O-] 73.4, H-H in [H][H] 104.1

NCC(=O)c1ccccc1 + BrBr -> Br + NCC(=O)c1cccc(Br)c1: ΔH -10.1 kcal/mol
  broken: H-C in NCC(=O)c1ccccc1 112.7, Br-Br in BrBr 46.0
  formed: H-Br in Br 87.2, C-Br in NCC(=O)c1cccc(Br)c1 81.6

COC(C)CC1CC1 + ClCl -> Cl + COC(C)CC1CC1Cl: ΔH -28.8 kcal/mol
  broken: H-C in COC(C)CC1CC1 108.8, Cl-Cl in ClCl 57.8
  formed: H-Cl in Cl 103.0, C-Cl in COC(C)CC1CC1Cl 92.4

COC(NC(=O)c1ccccc1)C(F)(F)F + CCl -> CNC(=O)c1ccccc1 + COC(Cl)C(F)(F)F: ΔH 4.5 kcal/mol
  broken: N-C in COC(NC(=O)c1ccccc1)C(F)(F)F 94.0, C-Cl in CCl 83.6
  formed: N-C in CNC(=O)c1ccccc1 93.2, C-Cl in COC(Cl)C(F)(F)F 79.9